**Conformers (calculated, gas phase, atoms numbered as in the SMILES, hydrogens last, from a machine-learned potential, ±0.1 kcal/mol)**

**OB(O)/N=C/C=C/F**

conformer	shape	energy above the lowest (kcal/mol)
1	H9-O1-B2-O3 -179°; O1-B2-O3-H10 0°; O1-B2-N4-C5 173°; N4-C5-C6-C7 -180°	0.00
2	H9-O1-B2-O3 -179°; O1-B2-O3-H10 0°; O1-B2-N4-C5 169°; N4-C5-C6-C7 0°	1.91
3	H9-O1-B2-O3 2°; O1-B2-O3-H10 -2°; O1-B2-N4-C5 -93°; N4-C5-C6-C7 180°	4.24
4	H9-O1-B2-O3 -2°; O1-B2-O3-H10 2°; O1-B2-N4-C5 98°; N4-C5-C6-C7 7°	6.11

**OB(O)/N=C/C=C\F**

conformer	shape	energy above the lowest (kcal/mol)
1	H9-O1-B2-O3 0°; O1-B2-O3-H10 -178°; O1-B2-N4-C5 -22°; N4-C5-C6-C7 -180°	0.00
2	H9-O1-B2-O3 178°; O1-B2-O3-H10 -178°; O1-B2-N4-C5 -91°; N4-C5-C6-C7 -180°	1.27
3	H9-O1-B2-O3 1°; O1-B2-O3-H10 -177°; O1-B2-N4-C5 -38°; N4-C5-C6-C7 2°	3.81

**OB(O)/N=C\C=C\F**

conformer	shape	energy above the lowest (kcal/mol)
1	H9-O1-B2-O3 -176°; O1-B2-O3-H10 4°; O1-B2-N4-C5 116°; N4-C5-C6-C7 -177°	0.00
2	H9-O1-B2-O3 -174°; O1-B2-O3-H10 4°; O1-B2-N4-C5 105°; N4-C5-C6-C7 -24°	3.00
3	H9-O1-B2-O3 -2°; O1-B2-O3-H10 3°; O1-B2-N4-C5 92°; N4-C5-C6-C7 180°	3.91

**CN(/C=C/[SiH3])Cc1ccc([N+](=O)[O-])cc1**

conformer	shape	energy above the lowest (kcal/mol)
1	C1-N2-C3-C4 -6°; C1-N2-C6-C7 -61°; N2-C6-C7-C8 133°; C9-C10-N11-O12 0°	0.00
2	C1-N2-C3-C4 -164°; C1-N2-C6-C7 77°; N2-C6-C7-C8 21°; C9-C10-N11-O12 0°	0.67
3	C1-N2-C3-C4 -164°; C1-N2-C6-C7 75°; N2-C6-C7-C8 26°; C9-C10-N11-O12 -180°	0.68
4	C1-N2-C3-C4 154°; C1-N2-C6-C7 141°; N2-C6-C7-C8 -27°; C9-C10-N11-O12 -1°	0.77

**CN(/C=C\[SiH3])Cc1ccc([N+](=O)[O-])cc1**

conformer	shape	energy above the lowest (kcal/mol)
1	C1-N2-C3-C4 4°; C1-N2-C6-C7 64°; N2-C6-C7-C8 41°; C9-C10-N11-O12 1°	0.00
2	C1-N2-C3-C4 -167°; C1-N2-C6-C7 71°; N2-C6-C7-C8 28°; C9-C10-N11-O12 179°	0.11
3	C1-N2-C3-C4 -4°; C1-N2-C6-C7 -63°; N2-C6-C7-C8 -56°; C9-C10-N11-O12 -1°	0.20
4	C1-N2-C3-C4 -11°; C1-N2-C6-C7 69°; N2-C6-C7-C8 -148°; C9-C10-N11-O12 -2°	0.33
5	C1-N2-C3-C4 178°; C1-N2-C6-C7 109°; N2-C6-C7-C8 -9°; C9-C10-N11-O12 179°	0.80

**O[C@@]12CCO[C@H]1CCNC2**

conformer	shape	energy above the lowest (kcal/mol)
1	H11-O1-C2-C3 169°; O1 on C2 axial; C3 on C2 equatorial; O5 on C6 equatorial; hydrogen bond O1-H···N9 2.14 Å	0.00
2	H11-O1-C2-C3 57°; O1 on C2 axial; C3 on C2 equatorial; O5 on C6 equatorial	3.13
3	H11-O1-C2-C3 -71°; O1 on C2 axial; C3 on C2 equatorial; O5 on C6 equatorial; hydrogen bond O1-H···O5 2.26 Å	3.48
4	H11-O1-C2-C3 -66°	6.58